## Isomers of C16H20O2, computed (isolated molecules, 298.15 K, ±0.012 eV)

isomer,ΔH relative to the lowest isomer listed (eV)
C=CO[C@H](/C=C/C1CCC1)c1ccc(OC)cc1,0.000
C=CO[C@H](/C=C\C1CCC1)c1ccc(OC)cc1,0.109